Computed enthalpies of isomers (isolated molecules, 298.15 K)

C7H8FNO2 (±2 kJ/mol)

isomer: enthalpy above the lowest of these (kJ/mol)
CC(=O)Cc1cc(CF)on1: 134.4
CC(=O)Cc1cc(CF)no1: 131.8
Nc1ccc(OCO)c(F)c1: 27.4
COc1cc(CO)cc(F)n1: 10.7
CC(=O)Nc1ccc(CF)o1: 8.0
CC(=O)Oc1ccc(CF)[nH]1: 0.0

C14H20N4O2 (±1.3 kJ/mol)

CC(=O)[C@H]1N[C@]2(CC=O)C[C@@H](NCc3ncc[nH]3)C[C@@H]12: 139.9
CC(=O)[C@H]1N[C@@]2(CC=O)C[C@@H](NCc3ncc[nH]3)C[C@H]12: 133.2
CC(=O)[C@H]1N[C@@]2(CC=O)C[C@@H](NCc3ncc[nH]3)C[C@@H]12: 11.4
CC(=O)[C@H]1N[C@@]2(CC=O)C[C@H](NCc3ncc[nH]3)C[C@@H]12: 0.0

C8H13NO2S (±0.9 kJ/mol)

C=C[C@H](S/C=C\C(=O)O)N(C)C: 2.5
C=C[C@H](S/C=C/C(=O)O)N(C)C: 0.0

C5H10O2Si (±1.5 kJ/mol)

C#CCO[SiH2]COC: 167.2
CC#C[SiH2]OCOC: 65.0
C=CC[SiH2]OCC=O: 0.0

C6H4F3NO3 (±2 kJ/mol)

FC(F)(F)Oc1cc([C@H]2CO2)on1: 327.4
COC(=O)c1cc(C(F)(F)F)on1: 195.6
COC(=O)c1cc(C(F)(F)F)no1: 193.7
CC(=O)Oc1cc(C(F)(F)F)no1: 179.1
N#CCC(=O)C(=O)COC(F)(F)F: 134.7
N#CCOC(=O)/C=C/OC(F)(F)F: 127.3
COC(=O)c1nc(C(F)(F)F)co1: 92.4
N#CCC(=O)/C=C(\O)OC(F)(F)F: 75.7
N#CC(=O)CCC(=O)OC(F)(F)F: 69.7
O=C(O)N(c1ccco1)C(F)(F)F: 56.4
N#CCC(=O)OC(=O)CC(F)(F)F: 35.3
O=C(O)c1ccc(OC(F)(F)F)[nH]1: 0.0

C6H7F2NO3 (±0.9 kJ/mol)

NC(=O)[C@H](O)/C=C/C(=O)C(F)F: 10.2
NC(=O)[C@H](O)/C=C\C(=O)C(F)F: 0.0

C2H6BrClSi (±1 kJ/mol)

[SiH3]C[C@H](Cl)Br: 4.2
[SiH3][C@H](Br)CCl: 0.0

C9H17BF2N2O2 (±1.1 kJ/mol)

C[C@]1(C(F)F)C[C@H]2CCN[C@H]2N(B(O)O)C1: 9.6
C[C@]1(C(F)F)C[C@@H]2CCN[C@@H]2N(B(O)O)C1: 2.0
C[C@]1(C(F)F)C[C@@H]2CCN[C@H]2N(B(O)O)C1: 1.2
C[C@]1(C(F)F)C[C@H]2CCN[C@@H]2N(B(O)O)C1: 0.0